# Electron affinities of radicals, calculated (gas phase, 298.15 K, machine-learned potential, ±0.4 kcal/mol)

radical: anion, electron affinity (kcal/mol)
[CH2]S(=O)C1CC1=O: [CH2-]S(=O)C1CC1=O, 50.3